## Calculated bond lengths and angles (gas phase, atoms numbered as in the SMILES, hydrogens last)

### CP(C)c1cc(OC(F)(F)F)no1

bond: length (Å)
C1-P2: 1.836
P2-C3: 1.837
P2-C4: 1.820
C4:C5: 1.358
C5:C6: 1.415
C6-O7: 1.360
O7-C8: 1.366
C8-F9: 1.320
C8-F10: 1.323
C8-F11: 1.323
C6:N12: 1.302
N12:O13: 1.391
O13:C4: 1.355
C1-H14: 1.090
C1-H15: 1.088
C1-H16: 1.089
C3-H17: 1.088
C3-H18: 1.090
C3-H19: 1.089
C5-H20: 1.074

angle: value (degrees)
C1-P2-C3: 99.6
C1-P2-C4: 98.6
C3-P2-C4: 98.6
P2-C4-C5: 130.9
P2-C4-O13: 119.7
C5-C4-O13: 109.3
C4-C5-C6: 103.0
C5-C6-O7: 122.5
C5-C6-N12: 113.6
O7-C6-N12: 123.9
C6-O7-C8: 119.0
O7-C8-F9: 106.2
O7-C8-F10: 112.2
O7-C8-F11: 112.2

### CP(C)c1cc(Oc2ccccc2)on1

bond: length (Å)
C1-P2: 1.839
P2-C3: 1.830
P2-C4: 1.821
C4:C5: 1.426
C5:C6: 1.358
C6-O7: 1.334
O7-C8: 1.394
C8:C9: 1.384
C9:C10: 1.391
C10:C11: 1.390
C11:C12: 1.392
C12:C13: 1.390
C6:O14: 1.328
O14:N15: 1.416
N15:C4: 1.312
C13:C8: 1.386
C1-H16: 1.089
C1-H17: 1.090
C1-H18: 1.090
C3-H19: 1.088
C3-H20: 1.090
C3-H21: 1.089
C5-H22: 1.074
C9-H23: 1.080
C10-H24: 1.080
C11-H25: 1.080
C12-H26: 1.080
C13-H27: 1.081

angle: value (degrees)
C1-P2-C3: 100.2
C1-P2-C4: 98.2
C3-P2-C4: 99.5
P2-C4-C5: 126.9
P2-C4-N15: 121.0
C5-C4-N15: 112.1
C4-C5-C6: 102.5
C5-C6-O7: 134.4
C5-C6-O14: 112.2
O7-C6-O14: 113.5
C6-O7-C8: 114.8
O7-C8-C9: 118.4
O7-C8-C13: 119.6
C9-C8-C13: 122.0

### CP(C)c1cc(S(C)(=O)=O)no1

bond: length (Å)
C1-P2: 1.837
P2-C3: 1.837
P2-C4: 1.821
C4:C5: 1.359
C5:C6: 1.418
C6-S7: 1.767
S7-C8: 1.758
S7=O9: 1.430
S7=O10: 1.430
C6:N11: 1.306
N11:O12: 1.386
O12:C4: 1.358
C1-H13: 1.089
C1-H14: 1.090
C1-H15: 1.088
C3-H16: 1.088
C3-H17: 1.089
C3-H18: 1.090
C5-H19: 1.074
C8-H20: 1.085
C8-H21: 1.088
C8-H22: 1.085

angle: value (degrees)
C1-P2-C3: 99.6
C1-P2-C4: 98.7
C3-P2-C4: 98.6
P2-C4-C5: 130.8
P2-C4-O12: 119.9
C5-C4-O12: 109.3
C4-C5-C6: 103.3
C5-C6-S7: 126.5
C5-C6-N11: 112.8
S7-C6-N11: 120.7
C6-S7-C8: 103.0
C6-S7-O9: 106.9
C6-S7-O10: 107.0
C8-S7-O9: 109.2

### CP(C)c1cc(S)no1

bond: length (Å)
C1-P2: 1.837
P2-C3: 1.837
P2-C4: 1.819
C4:C5: 1.358
C5:C6: 1.423
C6-S7: 1.746
C6:N8: 1.309
N8:O9: 1.399
O9:C4: 1.352
C1-H10: 1.089
C1-H11: 1.090
C1-H12: 1.089
C3-H13: 1.089
C3-H14: 1.090
C3-H15: 1.089
C5-H16: 1.075
S7-H17: 1.338

angle: value (degrees)
C1-P2-C3: 99.4
C1-P2-C4: 98.7
C3-P2-C4: 98.7
P2-C4-C5: 130.7
P2-C4-O9: 119.9
C5-C4-O9: 109.5
C4-C5-C6: 103.9
C5-C6-S7: 126.2
C5-C6-N8: 112.0
S7-C6-N8: 121.8
C6-N8-O9: 105.3
N8-O9-C4: 109.3

### CS(=O)(=O)c1cc(CN)no1

bond: length (Å)
C1-S2: 1.761
S2=O3: 1.427
S2=O4: 1.429
S2-C5: 1.761
C5:C6: 1.351
C6:C7: 1.425
C7-C8: 1.493
C8-N9: 1.460
C7:N10: 1.310
N10:O11: 1.394
O11:C5: 1.343
C1-H12: 1.086
C1-H13: 1.088
C1-H14: 1.086
C6-H15: 1.074
C8-H16: 1.093
C8-H17: 1.090
N9-H18: 1.010
N9-H19: 1.011

angle: value (degrees)
C1-S2-O3: 108.4
C1-S2-O4: 109.3
C1-S2-C5: 102.3
O3-S2-O4: 121.3
O3-S2-C5: 108.4
O4-S2-C5: 105.5
S2-C5-C6: 130.4
S2-C5-O11: 118.1
C6-C5-O11: 111.5
C5-C6-C7: 102.8
C6-C7-C8: 128.0
C6-C7-N10: 111.7
C8-C7-N10: 120.3
C7-C8-N9: 109.5